# Conformers, computed (gas phase, atoms numbered as in the SMILES, hydrogens last, ±0.4 kJ/mol)

## NS(=O)(=O)[C@@]1(Cl)C[C@@H](/N=C\c2ccncn2)N[C@@](Cl)(CO)N1

conformer: shape | energy above the lowest (kJ/mol)
- 1: H23-N1-S2-O3 13°; N1-S2-C5-Cl6 -176°; C7-C8-N9-C10 -87°; N9-C10-C11-C12 -166°; N17-C18-C20-O21 -178° | 0.00
- 2: H23-N1-S2-O3 19°; N1-S2-C5-Cl6 -175°; C7-C8-N9-C10 -154°; N9-C10-C11-C12 143°; N17-C18-C20-O21 62°; S2 on C5 equatorial; Cl6 on C5 axial; N9 on C8 equatorial; Cl19 on C18 axial; C20 on C18 equatorial; hydrogen bond N17-H···N16 2.16 Å | 3.92
- 3: H23-N1-S2-O3 -22°; N1-S2-C5-Cl6 -52°; C7-C8-N9-C10 -93°; N9-C10-C11-C12 -158°; N17-C18-C20-O21 -179°; S2 on C5 equatorial; Cl6 on C5 axial; N9 on C8 equatorial; Cl19 on C18 axial; C20 on C18 equatorial | 12.00
- 4: H23-N1-S2-O3 140°; N1-S2-C5-Cl6 -174°; C7-C8-N9-C10 -154°; N9-C10-C11-C12 141°; N17-C18-C20-O21 175°; S2 on C5 equatorial; Cl6 on C5 axial; N9 on C8 equatorial; Cl19 on C18 axial; C20 on C18 equatorial; hydrogen bond N17-H···N16 2.19 Å | 17.87
- 5: H23-N1-S2-O3 139°; N1-S2-C5-Cl6 -176°; C7-C8-N9-C10 87°; N9-C10-C11-C12 118°; N17-C18-C20-O21 -178°; S2 on C5 equatorial; Cl6 on C5 axial; N9 on C8 equatorial; Cl19 on C18 axial; C20 on C18 equatorial | 19.61

## NS(=O)(=O)[C@@]1(Cl)C[C@@H](/N=C\c2ccncn2)N[C@](Cl)(CO)N1

- 1: H23-N1-S2-O3 12°; N1-S2-C5-Cl6 67°; C7-C8-N9-C10 -153°; N9-C10-C11-C12 152°; N17-C18-C20-O21 57°; S2 on C5 equatorial; Cl6 on C5 axial; N9 on C8 equatorial; Cl19 on C18 equatorial; C20 on C18 axial; hydrogen bond N17-H···N16 2.22 Å | 0.00
- 2: H23-N1-S2-O3 -137°; N1-S2-C5-Cl6 -68°; C7-C8-N9-C10 -153°; N9-C10-C11-C12 154°; N17-C18-C20-O21 56°; S2 on C5 equatorial; Cl6 on C5 axial; N9 on C8 equatorial; Cl19 on C18 equatorial; C20 on C18 axial; hydrogen bond N17-H···N16 2.23 Å | 18.84
- 3: H23-N1-S2-O3 18°; N1-S2-C5-Cl6 62°; C7-C8-N9-C10 -81°; N9-C10-C11-C12 -172°; N17-C18-C20-O21 -60°; hydrogen bond N17-H···O21 2.29 Å | 21.94

## NS(=O)(=O)[C@@]1(Cl)C[C@@H](O[C@H]2CCOC2)SS1

- 1: H17-N1-S2-O3 135°; N1-S2-C5-Cl6 60°; C7-C8-O9-C10 -168°; C8-O9-C10-C11 81° | 0.00
- 2: H17-N1-S2-O3 174°; N1-S2-C5-Cl6 165°; C7-C8-O9-C10 -86°; C8-O9-C10-C11 97°; hydrogen bond N1-H···O9 1.96 Å | 1.68
- 3: H17-N1-S2-O3 -145°; N1-S2-C5-Cl6 -63°; C7-C8-O9-C10 -168°; C8-O9-C10-C11 82° | 3.39
- 4: H17-N1-S2-O3 144°; N1-S2-C5-Cl6 62°; C7-C8-O9-C10 61°; C8-O9-C10-C11 145° | 7.98
- 5: H17-N1-S2-O3 142°; N1-S2-C5-Cl6 50°; C7-C8-O9-C10 179°; C8-O9-C10-C11 80° | 12.61